Computed interaction energies (gas phase, molecules kept rigid in the shapes that they have in contact, zero with the same shapes far apart, ±0.4 kJ/mol):

COC=O and CNC(C)=O, O···H

distance (Å): interaction energy (kJ/mol)
- 1.63: -9
- 1.83: -21
- 2.03: -24
- 2.23: -23
- 2.43: -20
- 2.73: -15
- 3.03: -12
- 3.53: -7
- 4.03: -5
- 5.03: -3
- 6.03: -1
- 8.03: -1

CC/C=C/C=O and CF, O···C

- 3.08: -7
- 3.28: -15
- 3.48: -17
- 3.68: -16
- 3.88: -14
- 4.18: -11
- 4.48: -9
- 4.98: -6
- 5.48: -4
- 6.48: -2
- 7.48: -1
- 9.48: -1